Calculated reaction enthalpies from bond strengths (isolated molecules, 298.15 K, bond dissociation enthalpies in kcal/mol, from a machine-learned potential, ±0.5 kcal/mol)

C#CC=CCC(C)=O + Br → C#CBr + C=CCC(C)=O; broken C-C in C#CC=CCC(C)=O 139.1, Br-H in Br 87.2; formed C-Br in C#CBr 95.3, C-H in C=CCC(C)=O 110.9; ΔH 226.3 - 206.2 = 20.1 kcal/mol